## Geometry and vibrations, calculated (gas phase, Å, at the energy minimum)

### O=C(O)[C@H](Cc1ccccc1)Nc1ccccc1, C15H15NO2

33
C15H15NO2
O 3.4545 -0.3477 1.7924
C 2.7247 0.3655 1.1615
O 2.9637 1.6688 0.9810
C 1.4779 -0.1568 0.4487
C 1.9411 -0.8670 -0.8314
C 0.7828 -1.4414 -1.5999
C 0.3522 -0.8542 -2.7882
C -0.7549 -1.3542 -3.4701
C -1.4431 -2.4501 -2.9670
C -1.0176 -3.0475 -1.7831
C 0.0856 -2.5460 -1.1058
N 0.5707 0.9277 0.1164
C -0.3685 1.3405 1.0859
C -1.5381 1.9769 0.6622
C -2.4627 2.4334 1.5881
C -2.2367 2.2663 2.9521
C -1.0743 1.6361 3.3727
C -0.1395 1.1721 2.4508
H 2.2007 2.0115 0.4821
H 1.0113 -0.8877 1.1148
H 2.6402 -1.6481 -0.5346
H 2.4851 -0.1551 -1.4555
H 0.8938 -0.0064 -3.1899
H -1.0741 -0.8888 -4.3919
H -2.3023 -2.8406 -3.4929
H -1.5455 -3.9046 -1.3897
H 0.4126 -3.0153 -0.1864
H 0.1243 0.7753 -0.7774
H -1.7176 2.1083 -0.3976
H -3.3644 2.9191 1.2428
H -2.9577 2.6212 3.6733
H -0.8834 1.4991 4.4276
H 0.7592 0.6897 2.8089

Vibrational wavenumbers, cm⁻¹: 25, 33, 44, 60, 78, 90, 125, 165, 211, 237, 318, 336, 355, 383, 411, 413, 499, 510, 553, 571, 607, 628, 629, 646, 704, 711, 720, 730, 767, 773, 785, 823, 835, 849, 863, 900, 910, 939, 942, 979, 991, 998, 1009, 1015, 1018, 1048, 1050, 1053, 1105, 1111, 1136, 1173, 1174, 1200, 1205, 1216, 1229, 1236, 1278, 1295, 1325, 1337, 1354, 1357, 1370, 1379, 1400, 1464, 1486, 1494, 1532, 1534, 1540, 1633, 1645, 1654, 1656, 1842, 3038, 3052, 3110, 3166, 3169, 3171, 3186, 3188, 3194, 3198, 3201, 3210, 3213, 3543, 3603
Zero-point energy: 7.373 eV
Entropy at 298.15 K (vibrations below 60 cm^-1 counted as 60): 526.0 J/(mol K)
Rotational constants (GHz): 0.530, 0.305, 0.224

### O[C@H](c1csc2c(CCCN3CCSC3)cccc12)C1CCC1, C19H25NOS2

48
C19H25NOS2
O 3.7994 2.3506 0.0682
C 2.7537 1.9362 0.9447
C 2.0637 0.6942 0.4613
C 1.8450 -0.3899 1.2506
S 0.9484 -1.6509 0.4891
C 0.8678 -0.7417 -0.9906
C 0.2796 -1.1605 -2.1922
C -0.4096 -2.4904 -2.3449
C -1.9326 -2.3543 -2.4286
C -2.5387 -1.7732 -1.1607
N -2.2407 -2.5851 0.0094
C -2.5902 -1.9188 1.2525
C -2.2684 -2.9101 2.3538
S -2.7821 -4.5244 1.6854
C -2.9386 -3.8572 -0.0005
C 0.3463 -0.2762 -3.2605
C 0.9740 0.9712 -3.1522
C 1.5609 1.3694 -1.9660
C 1.5109 0.5078 -0.8594
C 1.8054 3.1055 1.0732
C 2.3172 4.3804 1.7772
C 0.9232 4.5186 2.4284
C 0.6902 3.0186 2.1359
H 4.3723 1.5964 -0.0881
H 3.1653 1.7284 1.9411
H 2.1560 -0.5066 2.2774
H -0.1552 -3.1427 -1.5088
H -0.0463 -2.9719 -3.2545
H -2.1968 -1.7041 -3.2651
H -2.3710 -3.3313 -2.6417
H -3.6263 -1.6493 -1.2881
H -2.1157 -0.7817 -0.9848
H -3.6590 -1.6533 1.2829
H -1.9990 -1.0075 1.3494
H -1.2000 -2.9274 2.5557
H -2.8160 -2.7043 3.2698
H -4.0034 -3.7384 -0.2480
H -2.4830 -4.5511 -0.7038
H -0.0886 -0.5707 -4.2079
H 1.0114 1.6225 -4.0142
H 2.0761 2.3154 -1.8900
H 1.3851 3.3491 0.0964
H 3.0783 4.1269 2.5164
H 2.6827 5.1930 1.1554
H 0.8724 4.8487 3.4631
H 0.2670 5.1423 1.8236
H -0.2983 2.6991 1.8132
H 1.0072 2.3987 2.9765

Vibrational wavenumbers, cm⁻¹: 12, 27, 32, 48, 54, 63, 85, 92, 109, 128, 143, 159, 182, 202, 219, 236, 266, 294, 303, 311, 344, 367, 375, 386, 433, 445, 462, 479, 505, 516, 530, 545, 573, 615, 649, 677, 707, 717, 751, 761, 780, 787, 789, 792, 808, 818, 844, 862, 884, 913, 921, 923, 932, 936, 963, 965, 984, 988, 992, 1004, 1040, 1044, 1053, 1068, 1077, 1095, 1119, 1122, 1130, 1147, 1157, 1160, 1172, 1188, 1194, 1202, 1206, 1226, 1229, 1248, 1256, 1259, 1268, 1270, 1282, 1288, 1293, 1303, 1320, 1327, 1335, 1347, 1359, 1365, 1376, 1386, 1403, 1423, 1428, 1433, 1482, 1487, 1489, 1490, 1494, 1497, 1501, 1507, 1517, 1520, 1573, 1618, 1630, 2933, 2938, 2949, 2979, 3037, 3046, 3048, 3057, 3060, 3068, 3073, 3074, 3081, 3083, 3096, 3100, 3114, 3123, 3135, 3137, 3164, 3191, 3214, 3223, 3832
Zero-point energy: 11.087 eV
Entropy at 298.15 K (vibrations below 60 cm^-1 counted as 60): 651.9 J/(mol K)
Rotational constants (GHz): 0.355, 0.132, 0.111